Calculated conformers (gas phase, atoms numbered as in the SMILES, hydrogens last, machine-learned potential, ±0.1 kcal/mol)

CO[C@H]1CC[C@H]2SCC[C@@H]2[C@H]1Cl

| conformer | shape | energy above the lowest (kcal/mol) |
| --- | --- | --- |
| 1 | C1-O2-C3-C4 88°; O2 on C3 axial; S7 on C6 equatorial; C9 on C10 equatorial; Cl12 on C11 equatorial | 0.00 |
| 2 | C1-O2-C3-C4 170° | 6.05 |
| 3 | C1-O2-C3-C4 -67°; O2 on C3 axial; S7 on C6 equatorial; C9 on C10 equatorial; Cl12 on C11 equatorial | 6.57 |
| 4 | C1-O2-C3-C4 77° | 7.57 |

O[C@H](O[C@@H](c1ccccc1)c1cnnnc1)c1ccccc1

| conformer | shape | energy above the lowest (kcal/mol) |
| --- | --- | --- |
| 1 | H23-O1-C2-O3 73°; O1-C2-O3-C4 65°; C2-O3-C4-C5 67°; O3-C4-C5-C6 -123°; O3-C4-C11-C12 -169° | 0.00 |
| 2 | H23-O1-C2-O3 -57°; O1-C2-O3-C4 -59°; C2-O3-C4-C5 98°; O3-C4-C5-C6 -123°; O3-C4-C11-C12 -1° | 1.37 |
| 3 | H23-O1-C2-O3 -55°; O1-C2-O3-C4 -61°; C2-O3-C4-C5 92°; O3-C4-C5-C6 49°; O3-C4-C11-C12 15° | 1.38 |
| 4 | H23-O1-C2-O3 -101°; O1-C2-O3-C4 58°; C2-O3-C4-C5 59°; O3-C4-C5-C6 -124°; O3-C4-C11-C12 -168° | 2.81 |

Cc1ccc(N(C(=O)O)C(F)(F)F)cc1

| conformer | shape | energy above the lowest (kcal/mol) |
| --- | --- | --- |
| 1 | C4-C5-N6-C7 84°; C5-N6-C7-O8 -169°; N6-C7-O9-H21 179°; C5-N6-C10-F11 -138° | 0.00 |
| 2 | C4-C5-N6-C7 96°; C5-N6-C7-O8 -8°; N6-C7-O9-H21 180°; C5-N6-C10-F11 -104° | 0.28 |
| 3 | C4-C5-N6-C7 81°; C5-N6-C7-O8 -163°; N6-C7-O9-H21 -1°; C5-N6-C10-F11 -145° | 3.23 |
| 4 | C4-C5-N6-C7 102°; C5-N6-C7-O8 -5°; N6-C7-O9-H21 9°; C5-N6-C10-F11 -91° | 4.70 |

Cc1ccc(N(CCO)C(=O)O)cc1

| conformer | shape | energy above the lowest (kcal/mol) |
| --- | --- | --- |
| 1 | C4-C5-N6-C7 -122°; C5-N6-C7-C8 -110°; N6-C7-C8-O9 -90°; C7-C8-O9-H24 42°; C5-N6-C10-O11 178°; hydrogen bond O9-H···O11 1.89 Å | 0.00 |
| 2 | C4-C5-N6-C7 52°; C5-N6-C7-C8 -117°; N6-C7-C8-O9 59°; C7-C8-O9-H24 -77°; C5-N6-C10-O11 -171° | 0.58 |
| 3 | C4-C5-N6-C7 -124°; C5-N6-C7-C8 -107°; N6-C7-C8-O9 -177°; C7-C8-O9-H24 74°; C5-N6-C10-O11 -176° | 1.76 |
| 4 | C4-C5-N6-C7 35°; C5-N6-C7-C8 -102°; N6-C7-C8-O9 177°; C7-C8-O9-H24 74°; C5-N6-C10-O11 2° | 2.49 |
| 5 | C4-C5-N6-C7 -33°; C5-N6-C7-C8 100°; N6-C7-C8-O9 -173°; C7-C8-O9-H24 -171°; C5-N6-C10-O11 -2° | 2.61 |

CP(C)[C@H]1CCNC[C@H]2CCCCCC[C@H]21

| conformer | shape | energy above the lowest (kcal/mol) |
| --- | --- | --- |
| 1 | C1-P2-C4-C5 72° | 0.00 |
| 2 | C1-P2-C4-C5 73° | 0.02 |
| 3 | C1-P2-C4-C5 -38° | 1.70 |
| 4 | C1-P2-C4-C5 158° | 1.97 |
| 5 | C1-P2-C4-C5 -68° | 2.18 |

CP(C)[C@H]1CCNC[C@@H]2CCCCCC[C@H]21

| conformer | shape | energy above the lowest (kcal/mol) |
| --- | --- | --- |
| 1 | C1-P2-C4-C5 77° | 0.00 |
| 2 | C1-P2-C4-C5 71° | 2.63 |
| 3 | C1-P2-C4-C5 68° | 2.66 |
| 4 | C1-P2-C4-C5 66° | 3.42 |
| 5 | C1-P2-C4-C5 65° | 3.86 |